**Geometry and vibrations, computed (gas phase, Å, at the energy minimum)**

N#C[C@H]1[C@H]2CC[C@](OC=O)(C(=O)O)[C@@H]12, C9H9NO4

23
C9H9NO4
H -0.19 -0.74 1.89
C 2.47 0.73 0.26
O 0.50 -1.41 -0.97
H 1.11 -3.30 -1.01
N 3.29 0.86 -0.55
C 0.14 -0.09 1.09
H -1.24 2.39 0.02
H -0.89 0.99 -1.89
H -0.13 1.86 2.16
C 0.46 -2.64 -0.44
O -2.12 -1.54 -1.36
C 0.18 1.40 1.24
O -0.20 -2.95 0.51
O -2.55 -0.39 0.52
H 0.42 2.87 -0.35
C 1.47 0.61 1.29
C -0.13 0.90 -1.11
C -0.29 -0.41 -0.32
C -1.77 -0.80 -0.30
H 1.90 0.47 2.27
H 0.83 0.87 -1.60
C -0.21 2.03 -0.08
H -3.06 -1.70 -1.28

Frequencies (harmonic, cm-1): 57, 70, 106, 117, 136, 154, 188, 212, 298, 317, 332, 363, 372, 468, 527, 543, 579, 599, 681, 692, 743, 774, 786, 819, 839, 845, 946, 971, 985, 1010, 1036, 1044, 1060, 1073, 1116, 1131, 1170, 1197, 1209, 1221, 1243, 1264, 1321, 1345, 1370, 1381, 1398, 1407, 1434, 1497, 1516, 1783, 1818, 2289, 3066, 3091, 3096, 3112, 3147, 3188, 3204, 3232, 3771
Zero-point energy: 109.7 kcal/mol
Entropy at 298.15 K (vibrations below 60 cm^-1 counted as 60): 459.2 J/(mol K)
Rotational constants (GHz): 1.112, 0.674, 0.546

N#C[C@H]1[C@@H]2CC[C@](OC=O)(C(=O)O)[C@H]12, C9H9NO4

23
C9H9NO4
C -0.97 0.00 0.53
H 0.41 1.29 1.74
O 0.84 2.25 -0.89
C 0.96 -1.34 1.18
C 0.07 1.40 -1.24
C 1.35 -0.44 -0.00
O -0.91 1.60 -2.13
O 1.07 -0.41 -3.05
H 0.84 -2.37 0.85
C -0.48 0.69 1.79
H 1.97 -0.94 -0.74
N -2.32 1.57 3.39
C -0.38 -0.82 1.64
H 1.72 -1.33 1.96
O -0.51 -0.97 -1.53
C -1.49 1.19 2.68
C 0.02 0.01 -0.62
H -0.35 -1.84 -3.32
H -0.82 2.51 -2.43
H -2.02 0.01 0.30
H 1.89 0.45 0.32
C 0.13 -1.07 -2.71
H -1.01 -1.42 2.27

Frequencies (harmonic, cm-1): 64, 76, 96, 130, 141, 169, 191, 219, 288, 300, 320, 356, 391, 459, 498, 504, 531, 588, 653, 678, 746, 785, 826, 847, 875, 890, 936, 966, 971, 1019, 1041, 1048, 1059, 1088, 1100, 1128, 1181, 1192, 1207, 1215, 1228, 1248, 1293, 1323, 1350, 1370, 1398, 1406, 1449, 1499, 1513, 1786, 1820, 2295, 3063, 3091, 3100, 3113, 3157, 3184, 3205, 3217, 3771
Zero-point energy: 109.6 kcal/mol
Entropy at 298.15 K (vibrations below 60 cm^-1 counted as 60): 459.6 J/(mol K)
Rotational constants (GHz): 1.250, 0.533, 0.456